Bond strengths, calculated (gas phase, 298.15 K, ±0.5 kcal/mol)

**C=COCC(=C)Br**

bond: radicals formed, bond dissociation enthalpy (kcal/mol)
C-O: [CH]=C (vinyl radical) + C=C(Br)C[O], 100.5
C-O: C=C[O] + [CH2]C(=C)Br, 51.7
C-C: [CH2]OC=C + C=[C]Br, 97.8
C-Br: C=[C]COC=C + [Br] (bromine atom), 80.1
C-H: [CH]=COCC(=C)Br + [H] (hydrogen atom), 113.0
C-H: C=[C]OCC(=C)Br + [H] (hydrogen atom), 110.1
C-H: C=CO[CH]C(=C)Br + [H] (hydrogen atom), 85.1
C-H: [CH]=C(Br)COC=C + [H] (hydrogen atom), 111.4

**C=COCC(=C)C#CC**

C-O: [CH]=C (vinyl radical) + C=C(C#CC)C[O], 100.3
C-O: C=C[O] + [CH2]C(=C)C#CC, 52.5
C-C: [CH2]OC=C + C=[C]C#CC, 89.3
C-C: C=[C]COC=C + [C]#CC, 136.8
C-C: [C]#CC(=C)COC=C + [CH3] (methyl radical), 123.6
C-H: [CH]=COCC(=C)C#CC + [H] (hydrogen atom), 113.0
C-H: C=[C]OCC(=C)C#CC + [H] (hydrogen atom), 110.0
C-H: C=CO[CH]C(=C)C#CC + [H] (hydrogen atom), 84.8
C-H: [CH]=C(C#CC)COC=C + [H] (hydrogen atom), 114.0
C-H: [CH2]C#CC(=C)COC=C + [H] (hydrogen atom), 88.2

**C=COCC(=C)C(=C)C**

C-O: [CH]=C (vinyl radical) + C=C(C)C(=C)C[O], 100.5
C-O: C=C[O] + [CH2]C(=C)C(=C)C, 53.7
C-C: [CH2]OC=C + C=[C]C(=C)C, 90.3
C-C: C=[C]COC=C + C=[C]C, 111.3
C-C: C=[C]C(=C)COC=C + [CH3] (methyl radical), 93.1
C-H: [CH]=COCC(=C)C(=C)C + [H] (hydrogen atom), 112.9
C-H: C=[C]OCC(=C)C(=C)C + [H] (hydrogen atom), 109.4
C-H: C=CO[CH]C(=C)C(=C)C + [H] (hydrogen atom), 85.8
C-H: [CH]=C(COC=C)C(=C)C + [H] (hydrogen atom), 112.3
C-H: [CH]=C(C)C(=C)COC=C + [H] (hydrogen atom), 111.1
C-H: [CH2]C(=C)C(=C)COC=C + [H] (hydrogen atom), 90.7

**C=COCC(=C)C(=O)O**

C-O: [CH]=C (vinyl radical) + C=C(C[O])C(=O)O, 100.8
C-O: C=C[O] + [CH2]C(=C)C(=O)O, 52.4
C-C: [CH2]OC=C + C=[C]C(=O)O, 101.5
C-C: C=[C]COC=C + O=[C]O, 103.8
C-O: C=COCC(=C)[C]=O + [OH] (hydroxyl radical), 108.9
C-H: [CH]=COCC(=C)C(=O)O + [H] (hydrogen atom), 113.2
C-H: C=[C]OCC(=C)C(=O)O + [H] (hydrogen atom), 110.3
C-H: C=CO[CH]C(=C)C(=O)O + [H] (hydrogen atom), 83.8
C-H: [CH]=C(COC=C)C(=O)O + [H] (hydrogen atom), 113.5
O-H: C=COCC(=C)C([O])=O + [H] (hydrogen atom), 110.3

**C=COCC(=C)C(=O)OC**

C-O: [CH]=C (vinyl radical) + C=C(C[O])C(=O)OC, 100.8
C-O: C=C[O] + [CH2]C(=C)C(=O)OC, 52.4
C-C: [CH2]OC=C + C=[C]C(=O)OC, 101.1
C-C: C=[C]COC=C + CO[C]=O, 104.6
C-O: C=COCC(=C)[C]=O + C[O] (methoxy radical), 99.9
C-O: C=COCC(=C)C([O])=O + [CH3] (methyl radical), 88.3
C-H: [CH]=COCC(=C)C(=O)OC + [H] (hydrogen atom), 113.9
C-H: C=[C]OCC(=C)C(=O)OC + [H] (hydrogen atom), 110.3
C-H: C=CO[CH]C(=C)C(=O)OC + [H] (hydrogen atom), 83.5
C-H: [CH]=C(COC=C)C(=O)OC + [H] (hydrogen atom), 113.3
C-H: [CH2]OC(=O)C(=C)COC=C + [H] (hydrogen atom), 99.3

**C=COCC(=C)C(C)(C)C**

C-O: [CH]=C (vinyl radical) + C=C(C[O])C(C)(C)C, 100.9
C-O: C=C[O] + [CH2]C(=C)C(C)(C)C, 51.5
C-C: [CH2]OC=C + C=[C]C(C)(C)C, 94.5
C-C: C=[C]COC=C + C[C](C)C (tert-butyl radical), 95.0
C-C: C=COCC(=C)[C](C)C + [CH3] (methyl radical), 73.1
C-H: [CH]=COCC(=C)C(C)(C)C + [H] (hydrogen atom), 112.8
C-H: C=[C]OCC(=C)C(C)(C)C + [H] (hydrogen atom), 109.6
C-H: C=CO[CH]C(=C)C(C)(C)C + [H] (hydrogen atom), 84.2
C-H: [CH]=C(COC=C)C(C)(C)C + [H] (hydrogen atom), 111.4
C-H: [CH2]C(C)(C)C(=C)COC=C + [H] (hydrogen atom), 102.1